Geometry and vibrations, computed (gas phase, Å, at the energy minimum)

**C[C@H](CCCc1ccccc1)Cc1ccccc1, C18H22**

40
C18H22
H -2.345 2.000 -0.493
H 1.540 -2.642 1.600
C -3.675 -0.677 -0.843
C 0.876 1.827 0.576
C -2.725 -1.102 -1.764
C 0.524 3.765 -0.842
C 0.791 -2.041 1.078
H 2.025 -1.850 -0.654
H -0.873 0.617 0.895
C 1.793 0.958 1.395
C 1.488 -1.185 0.029
H 2.395 3.256 0.073
H 1.232 0.528 2.226
H 3.123 -0.701 1.315
H 2.575 1.581 1.835
C -3.533 -1.019 0.498
H -2.339 -2.042 1.957
H 4.078 1.112 -0.114
H 0.163 -3.532 -0.349
C -0.274 -2.968 0.479
C 1.357 2.976 -0.056
H -2.827 -0.842 -2.808
H 0.749 -0.655 -0.578
H -0.585 -3.693 1.233
H 0.314 -1.411 1.833
C 3.365 0.386 -0.506
C -0.812 3.417 -1.008
H 0.918 4.651 -1.320
C 2.480 -0.174 0.602
C -1.479 -2.208 -0.002
H -4.522 -0.088 -1.168
C -0.470 1.497 0.409
C -1.308 2.282 -0.377
H -1.461 4.029 -1.618
H -0.899 -2.190 -2.065
H 3.926 -0.413 -0.990
C -2.444 -1.778 0.911
H -4.270 -0.696 1.221
C -1.637 -1.863 -1.344
H 2.764 0.884 -1.268

Vibrational wavenumbers, cm⁻¹: 19, 34, 52, 56, 70, 102, 142, 162, 179, 228, 258, 262, 300, 351, 388, 390, 411, 415, 445, 455, 494, 507, 575, 622, 628, 629, 712, 715, 743, 757, 766, 803, 813, 838, 859, 864, 888, 906, 927, 933, 961, 984, 987, 990, 1004, 1005, 1018, 1019, 1023, 1049, 1050, 1068, 1076, 1094, 1105, 1119, 1151, 1164, 1171, 1174, 1198, 1200, 1223, 1234, 1235, 1252, 1299, 1314, 1332, 1336, 1346, 1356, 1362, 1369, 1374, 1388, 1412, 1415, 1485, 1487, 1490, 1493, 1496, 1502, 1505, 1510, 1532, 1533, 1630, 1631, 1652, 1653, 3004, 3015, 3024, 3028, 3033, 3038, 3058, 3074, 3081, 3085, 3103, 3109, 3163, 3168, 3171, 3171, 3182, 3183, 3193, 3194, 3204, 3204
Zero-point energy: 9.586 eV
Entropy at 298.15 K (vibrations below 60 cm^-1 counted as 60): 542.9 J/(mol K)
Rotational constants (GHz): 0.542, 0.352, 0.247

**C[C@H](CCCl)C(=O)O, C5H9ClO2**

17
C5H9ClO2
H -0.992 -1.505 -1.527
H -1.552 -0.393 1.219
H 0.040 2.183 0.819
H 2.567 0.437 -1.925
H -0.816 -2.401 -0.015
H 0.535 -2.313 -1.149
H 0.891 -0.774 0.766
C -0.975 0.284 0.588
Cl 0.409 1.027 2.830
C -0.566 1.495 1.400
C 0.187 -0.490 -0.017
C -0.298 -1.758 -0.725
O 0.520 1.339 -1.566
H -1.628 0.632 -0.215
O 2.172 -0.138 -1.258
C 0.941 0.356 -1.012
H -1.434 2.020 1.785

Vibrational wavenumbers, cm⁻¹: 39, 51, 120, 184, 225, 264, 284, 316, 469, 493, 601, 617, 691, 759, 775, 875, 910, 994, 1024, 1099, 1106, 1140, 1172, 1204, 1270, 1312, 1318, 1344, 1396, 1416, 1434, 1471, 1502, 1507, 1515, 1807, 3043, 3046, 3080, 3096, 3106, 3123, 3137, 3166, 3770
Zero-point energy: 3.799 eV
Entropy at 298.15 K (vibrations below 60 cm^-1 counted as 60): 396.4 J/(mol K)
Rotational constants (GHz): 2.453, 0.991, 0.916

**C[C@H](CCCl)C1CC1, C7H13Cl**

21
C7H13Cl
H 1.655 -1.235 -1.010
H 2.522 1.352 -0.056
H -2.722 -0.531 0.662
H -1.255 -2.057 -0.580
H -0.296 2.634 0.093
C -1.841 -0.035 1.067
H 1.249 1.302 -1.359
C 0.520 0.647 0.629
H 0.959 0.202 1.516
H -1.576 -0.532 2.003
C 0.543 2.147 0.570
H -0.020 -2.048 0.670
H 0.943 -2.801 -1.436
C 0.737 -1.747 -1.280
C -0.678 -0.090 0.083
H 0.970 2.687 1.401
C -0.350 -1.546 -0.246
Cl 0.252 -1.099 -2.881
C 1.471 1.348 -0.302
H -0.981 0.408 -0.843
H -2.104 0.996 1.299

Vibrational wavenumbers, cm⁻¹: 64, 86, 139, 184, 230, 256, 268, 321, 409, 448, 528, 685, 739, 803, 830, 853, 897, 937, 962, 992, 1002, 1049, 1058, 1082, 1116, 1138, 1145, 1168, 1206, 1224, 1242, 1263, 1318, 1328, 1352, 1398, 1413, 1436, 1475, 1477, 1491, 1503, 1507, 1520, 3012, 3027, 3033, 3072, 3098, 3101, 3116, 3132, 3138, 3144, 3160, 3225, 3238
Zero-point energy: 5.086 eV
Entropy at 298.15 K (vibrations below 60 cm^-1 counted as 60): 394.8 J/(mol K)
Rotational constants (GHz): 2.263, 1.114, 0.879

**C[C@H](CCCl)P(=O)(O)O, C4H10ClO3P**

19
C4H10ClO3P
H 1.171 -1.023 1.044
H 1.620 -0.249 -0.472
C 1.775 1.018 1.214
O -0.867 -2.461 0.296
H 2.805 0.754 1.432
H 1.758 1.953 0.662
H -0.010 1.434 -1.563
C 1.080 -0.103 0.468
H -1.657 1.556 -0.936
O -0.233 -1.437 -1.898
C -0.394 0.180 0.166
H -0.932 0.273 1.113
C -0.611 1.452 -0.654
O -2.605 -1.076 -0.954
Cl 0.994 1.348 2.790
H -0.332 2.329 -0.072
H -0.690 -1.892 -2.611
H -1.688 -2.844 0.618
P -1.183 -1.210 -0.643

Vibrational wavenumbers, cm⁻¹: 37, 61, 105, 129, 162, 200, 205, 254, 281, 301, 354, 385, 405, 448, 476, 509, 694, 717, 840, 894, 909, 919, 961, 1018, 1021, 1040, 1059, 1106, 1144, 1214, 1232, 1289, 1320, 1332, 1360, 1398, 1418, 1484, 1495, 1508, 1522, 3040, 3044, 3052, 3095, 3105, 3122, 3133, 3158, 3841, 3844
Zero-point energy: 4.069 eV
Entropy at 298.15 K (vibrations below 60 cm^-1 counted as 60): 441.9 J/(mol K)
Rotational constants (GHz): 2.206, 0.599, 0.580

**C[C@H](CCCl)[N+](=O)[O-], C4H8ClNO2**

16
C4H8ClNO2
H -0.737 0.731 1.042
H 1.944 -1.944 0.920
C -0.388 0.484 0.043
Cl 0.703 -1.029 2.683
H -1.369 2.165 -0.891
C 0.955 -0.219 0.087
O -1.166 -1.075 -1.515
H 1.693 0.500 0.444
H 1.232 -0.512 -0.927
H 0.325 2.430 -0.473
H -0.090 1.424 -1.870
O -2.471 -0.573 0.143
C -0.385 1.702 -0.860
N -1.428 -0.473 -0.483
H 0.205 -2.162 0.691
C 0.978 -1.450 0.967

Vibrational wavenumbers, cm⁻¹: 22, 47, 122, 177, 232, 267, 291, 344, 482, 522, 633, 702, 744, 824, 893, 915, 987, 1027, 1092, 1134, 1162, 1192, 1273, 1324, 1340, 1363, 1396, 1413, 1428, 1467, 1500, 1504, 1511, 1612, 3054, 3059, 3093, 3111, 3131, 3140, 3149, 3157
Zero-point energy: 3.461 eV
Entropy at 298.15 K (vibrations below 60 cm^-1 counted as 60): 392.1 J/(mol K)
Rotational constants (GHz): 2.561, 1.054, 0.954

**C[C@H](CCF)C(=O)O, C5H9FO2**

17
C5H9FO2
H 0.483 0.972 -2.396
H -0.913 1.716 -1.609
H 0.002 1.103 1.361
C -0.696 0.455 0.828
O 1.963 -0.474 0.655
H -1.607 1.026 0.644
C -0.092 0.053 -0.509
C 0.061 1.261 -1.436
C 1.264 -0.581 -0.320
H 2.530 -1.618 -1.216
H -1.463 -0.385 2.660
C -1.029 -0.716 1.718
H 0.710 2.010 -0.981
F -1.975 -1.524 1.087
H -0.155 -1.333 1.919
H -0.730 -0.685 -0.997
O 1.646 -1.280 -1.407

Vibrational wavenumbers, cm⁻¹: 44, 63, 128, 187, 224, 267, 294, 345, 478, 518, 606, 621, 760, 776, 865, 898, 979, 1032, 1073, 1115, 1130, 1162, 1184, 1253, 1287, 1314, 1333, 1396, 1416, 1423, 1435, 1469, 1507, 1515, 1530, 1808, 3044, 3051, 3071, 3080, 3103, 3123, 3129, 3138, 3770
Zero-point energy: 3.840 eV
Entropy at 298.15 K (vibrations below 60 cm^-1 counted as 60): 388.4 J/(mol K)
Rotational constants (GHz): 2.738, 1.375, 1.192